# Reaction energies, computed (isolated molecules, 298.15 K, ±0.7 kcal/mol)

reaction: type | ΔH (kcal/mol)
- N#Cc1ccc(COC=CC(F)F)cc1 + hydrogen bromide, Br → N#Cc1ccc(COCC(Br)C(F)F)cc1: addition of hydrogen bromide to the C=C bond | -11.6
- CNc1ncsn1 + nitric acid, O[N+](=O)[O-] → CNc1nsc([N+](=O)[O-])n1 + water, O: nitration of the aromatic ring with nitric acid | -21.7